## Calculated reaction energies (gas phase, 298.15 K, ±0.6 kcal/mol)

reaction: type | reaction enthalpy (kcal/mol) | Gibbs energy of reaction (kcal/mol)
- CC(=O)C1=NCCO1 + chlorine (ClCl) -> CC(=O)C1=NCC(Cl)O1 + hydrogen chloride (Cl): chlorination of a saturated carbon | -31.3 | -30.1
- CC(=O)C1=NCCO1 + chlorine (ClCl) -> O=C(CCl)C1=NCCO1 + hydrogen chloride (Cl): chlorination of a saturated carbon | -23.8 | -23.1
- CC(=O)C1=NCCO1 + methane (C) -> ethane (CC) + O=CC1=NCCO1: exchange of groups with methane | 10.4 | 10.0
- CC(=O)C1=NCCO1 + hydrogen ([H][H]) -> CC(=O)C1NCCO1: hydrogenation of the C=N bond | -13.3 | -3.8
- CC(=O)C1=NCCO1 + water (O) -> CC(O)(O)C1=NCCO1: hydration of the carbonyl group | -7.4 | 4.8
- CC(=O)C1=NCCO1 + methylamine (CN) -> CN=C(C)C1=NCCO1 + water (O): imine formation with methylamine | -2.9 | -1.6
- CC(=O)C1=NCCO1 + hydrogen cyanide (C#N) -> CC(O)(C#N)C1=NCCO1: addition of hydrogen cyanide to the carbonyl group | -12.7 | -0.8
- CC(=O)C1=NCCO1 + methanol (CO) -> COC(C)(O)C1=NCCO1: addition of methanol to the carbonyl group | -12.0 | 1.6
- CC(=O)CC1=NCCO1 + hydroxylamine (NO) -> CC(CC1=NCCO1)=NO + water (O): oxime formation | -11.0 | -9.7
- CC(=O)CC1=NCCO1 + water (O) -> CC(O)(O)CC1=NCCO1: hydration of the carbonyl group | -9.6 | 2.9
- CC(=O)CC1=NCCO1 + hydrogen ([H][H]) -> CC(O)CC1=NCCO1: hydrogenation of the C=O bond | -18.6 | -9.0
- CC(=O)CC1=NCCO1 + hydrogen ([H][H]) -> CC(=O)CC1NCCO1: hydrogenation of the C=N bond | -12.5 | -2.9
- CC(=O)CC1=NCCO1 + hydrogen cyanide (C#N) -> CC(O)(C#N)CC1=NCCO1: addition of hydrogen cyanide to the carbonyl group | -15.4 | -3.2
- CC(=O)CC1=NCCO1 + methanol (CO) -> COC(C)(O)CC1=NCCO1: addition of methanol to the carbonyl group | -12.9 | 1.0
- CC(=O)CC1=NCCO1 + methane (C) -> acetone (CC(C)=O) + CC1=NCCO1: exchange of groups with methane | 0.5 | -1.9
- CC(=O)CC1=NCCO1 + chlorine (ClCl) -> O=C(CCl)CC1=NCCO1 + hydrogen chloride (Cl): chlorination of a saturated carbon | -25.9 | -25.0
- CC(=O)OC1=NCCO1 + chlorine (ClCl) -> CC(=O)OC1=NC(Cl)CO1 + hydrogen chloride (Cl): chlorination of a saturated carbon | -30.6 | -29.7
- CC(=O)OC1=NCCO1 + hydrogen ([H][H]) -> CC(=O)OC1NCCO1: hydrogenation of the C=N bond | -19.3 | -10.2
- CC(=O)OC1=NCCO1 + methane (C) -> ethane (CC) + O=COC1=NCCO1: exchange of groups with methane | 9.4 | 8.5
- CC(=O)OC1=NCCO1 + chlorine (ClCl) -> O=C(CCl)OC1=NCCO1 + hydrogen chloride (Cl): chlorination of a saturated carbon | -21.3 | -20.0
- CC(=O)OC1=NCCO1 + water (O) -> acetic acid (CC(=O)O) + OC1=NCCO1: hydrolysis of the C(=O)-O bond | -7.6 | -8.7
- CC(C)(C)C1=NCCO1 + methane (C) -> isobutane (CC(C)C) + CC1=NCCO1: exchange of groups with methane | 4.1 | 2.0
- CC(C)(C)C1=NCCO1 + chlorine (ClCl) -> CC(C)(C)C1=NC(Cl)CO1 + hydrogen chloride (Cl): chlorination of a saturated carbon | -31.4 | -30.6
- CC(C)(C)C1=NCCO1 + hydrogen ([H][H]) -> CC(C)(C)C1NCCO1: hydrogenation of the C=N bond | -10.0 | -1.0
- CC(C)(C)C1=NCCO1 + chlorine (ClCl) -> CC(C)(CCl)C1=NCCO1 + hydrogen chloride (Cl): chlorination of a saturated carbon | -28.5 | -27.8
- CC(C)C1=NCCO1 + chlorine (ClCl) -> CC(C)(Cl)C1=NCCO1 + hydrogen chloride (Cl): chlorination of a saturated carbon | -29.9 | -28.8
- CC(C)C1=NCCO1 + methane (C) -> CC1=NCCO1 + propane (CCC): exchange of groups with methane | 3.6 | 1.7
- CC(C)C1=NCCO1 + hydrogen ([H][H]) -> CC(C)C1NCCO1: hydrogenation of the C=N bond | -10.2 | -1.2
- CC(C)C1=NCCO1 + chlorine (ClCl) -> CC(C)C1=NC(Cl)CO1 + hydrogen chloride (Cl): chlorination of a saturated carbon | -31.1 | -30.2
- CC1=NCCO1 + chlorine (ClCl) -> CC1=NC(Cl)CO1 + hydrogen chloride (Cl): chlorination of a saturated carbon | -31.1 | -30.3
- CC1=NCCO1 + hydrogen ([H][H]) -> CC1NCCO1: hydrogenation of the C=N bond | -9.8 | -0.7
- CC1=NCCO1 + chlorine (ClCl) -> CC1=NCC(Cl)O1 + hydrogen chloride (Cl): chlorination of a saturated carbon | -32.3 | -31.3
- CCC1=NCCO1 + methane (C) -> ethane (CC) + CC1=NCCO1: exchange of groups with methane | 2.0 | 1.5
- CCC1=NCCO1 + chlorine (ClCl) -> CC(Cl)C1=NCCO1 + hydrogen chloride (Cl): chlorination of a saturated carbon | -27.7 | -26.7
- CCC1=NCCO1 + chlorine (ClCl) -> CCC1=NCC(Cl)O1 + hydrogen chloride (Cl): chlorination of a saturated carbon | -32.6 | -31.5
- CCC1=NCCO1 + hydrogen ([H][H]) -> CCC1NCCO1: hydrogenation of the C=N bond | -10.3 | -1.0
- CN(C)C1=NCCO1 + chlorine (ClCl) -> CN(C)C1=NC(Cl)CO1 + hydrogen chloride (Cl): chlorination of a saturated carbon | -33.5 | -32.9
- CN(C)C1=NCCO1 + hydrogen ([H][H]) -> CN(C)C1NCCO1: hydrogenation of the C=N bond | -7.7 | 2.2
- CN(C)C1=NCCO1 + chlorine (ClCl) -> CN(C)C1=NCC(Cl)O1 + hydrogen chloride (Cl): chlorination of a saturated carbon | -33.0 | -31.9